Calculated positions (Å), displacements from the relaxed shape (Å), forces (eV/Å, ±0.009) and work on the way back, half of force times distance (eV), distorted molecules. Atoms in the order of the SMILES, hydrogens last

Cc1ccc(C/C=C\N)cc1:

atom x y z dx dy dz Fx Fy Fz work
C1 1.368 3.444 -0.076 -0.021 -0.016 0.000 1.415 1.022 0.958 0.023
C2 1.013 2.047 0.185 -0.001 0.027 0.050 1.547 -2.281 -1.827 0.077
C3 1.818 1.003 -0.346 0.000 0.018 -0.014 -0.493 -0.351 0.949 0.010
C4 1.457 -0.371 -0.086 -0.007 -0.024 0.035 2.303 2.056 -1.886 0.066
C5 0.323 -0.673 0.551 0.024 0.009 -0.009 -3.079 -0.898 1.936 0.050
C6 -0.076 -2.160 0.792 0.007 -0.031 0.002 -1.195 2.475 1.566 0.041
C7 -1.533 -2.434 0.514 -0.009 0.017 0.021 1.242 0.162 -0.583 0.010
C8 -2.050 -2.226 -0.705 0.043 0.020 -0.003 -3.077 -1.477 1.562 0.083
N9 -1.442 -1.757 -1.798 -0.003 -0.001 0.030 0.944 1.369 -2.304 0.037
C10 -0.554 0.376 1.022 -0.043 0.018 -0.002 2.364 -1.598 -1.062 0.064
C11 -0.146 1.655 0.813 0.011 -0.028 -0.005 -2.360 2.525 1.302 0.052
H12 2.220 3.533 -0.756 -0.005 -0.017 0.012 -0.116 -0.149 0.114 -0.002
H13 0.585 4.037 -0.483 0.034 0.009 -0.003 -0.886 0.357 -0.312 0.013
H14 1.677 3.931 0.874 -0.003 0.002 0.010 -0.175 -0.135 -0.508 0.002
H15 2.743 1.224 -0.898 0.016 0.006 -0.027 -0.547 -0.064 0.279 0.008
H16 2.103 -1.137 -0.525 -0.001 -0.002 -0.026 -0.246 0.086 0.330 0.004
H17 0.562 -2.701 0.187 -0.012 0.054 0.009 1.279 -1.556 -1.236 0.055
H18 0.124 -2.401 1.848 -0.008 -0.014 0.020 0.115 0.028 -0.401 0.005
H19 -2.083 -2.904 1.294 0.047 -0.009 0.026 -0.600 -0.203 0.154 0.011
H20 -3.106 -2.554 -0.879 0.020 -0.033 -0.014 0.954 0.393 0.185 -0.002
H21 -2.009 -1.320 -2.528 0.034 0.009 -0.020 0.054 -0.571 0.646 0.008
H22 -0.660 -1.156 -1.624 -0.027 0.026 0.010 0.500 0.050 0.136 0.005
H23 -1.454 0.125 1.510 -0.020 0.006 -0.027 -0.851 -0.148 0.387 -0.003
H24 -0.836 2.491 1.164 -0.034 0.020 -0.021 0.911 -1.095 -0.385 0.022

Sum of the work: 0.641 eV. Energy above the relaxed shape: 0.639 eV

C=COCC(=C)C(C)=O:

atom x y z dx dy dz Fx Fy Fz work
C1 -0.549 -1.780 -2.950 -0.016 -0.007 0.021 -0.235 -1.303 -2.390 0.019
C2 -0.101 -2.298 -1.835 0.015 0.013 -0.011 0.208 -1.385 1.378 0.015
O3 0.086 -1.657 -0.656 -0.011 0.027 -0.014 0.246 -0.819 0.339 0.015
C4 -0.136 -0.283 -0.656 0.006 0.008 -0.011 -1.007 0.682 -0.456 -0.002
C5 0.128 0.282 0.718 -0.024 0.018 0.003 0.562 -1.329 -0.302 0.019
C6 0.547 -0.468 1.745 -0.033 0.014 0.008 0.088 0.134 0.004 0.000
C7 -0.046 1.703 0.830 0.021 -0.027 -0.003 -1.162 2.186 -1.282 0.040
C8 0.184 2.414 2.125 -0.009 -0.004 -0.023 0.302 0.070 0.525 0.008
O9 -0.431 2.341 -0.167 0.022 -0.014 -0.029 0.552 -0.703 1.128 0.005
H10 -0.778 -0.766 -3.085 -0.016 -0.040 0.005 -0.253 1.107 -0.100 0.020
H11 -0.660 -2.451 -3.844 -0.012 -0.030 -0.020 0.125 0.788 1.141 0.024
H12 0.093 -3.381 -1.721 -0.013 -0.015 0.012 -0.007 0.875 -0.084 0.007
H13 0.503 0.165 -1.436 0.015 -0.036 -0.045 -0.215 0.231 0.405 0.015
H14 -1.209 -0.061 -0.931 -0.029 0.022 -0.015 0.986 -0.135 0.159 0.017
H15 0.719 -1.520 1.594 -0.011 0.023 -0.024 -0.026 -0.143 0.126 0.003
H16 0.756 -0.032 2.719 -0.026 0.013 0.016 -0.095 -0.150 -0.256 0.002
H17 1.214 2.266 2.450 -0.019 -0.024 0.002 0.103 0.083 -0.048 0.002
H18 -0.425 2.004 2.934 0.008 0.009 0.001 -0.131 0.030 -0.171 0.000
H19 -0.006 3.482 2.022 0.021 0.007 -0.012 -0.041 -0.219 -0.116 0.001

Sum of the work: 0.210 eV. Energy above the relaxed shape: 0.209 eV

O=C(Cc1ccncc1)NCc1ccc(Cl)cc1:

atom x y z dx dy dz Fx Fy Fz work
O1 0.588 2.324 1.559 0.058 -0.036 -0.009 -1.339 -0.607 -0.842 0.024
C2 -0.232 1.416 1.326 -0.052 0.032 -0.070 3.955 0.395 8.622 0.398
C3 -0.545 0.445 2.615 -0.028 -0.014 0.052 3.011 -2.085 -3.460 0.118
C4 -1.230 -0.883 2.255 0.005 -0.073 0.041 2.504 2.417 -0.173 0.086
C5 -0.515 -1.916 1.688 0.027 0.009 -0.060 -3.330 -1.294 1.202 0.087
C6 -1.324 -3.100 1.420 -0.074 -0.032 0.022 5.792 0.106 -1.570 0.233
N7 -2.583 -3.142 1.478 -0.004 0.031 -0.002 -3.639 0.273 0.818 -0.011
C8 -3.263 -2.027 1.967 -0.025 0.075 0.038 0.337 -2.628 -1.347 0.128
C9 -2.585 -0.930 2.326 0.035 -0.016 0.025 -3.366 2.981 1.272 0.067
N10 -0.757 1.104 0.249 -0.025 0.030 0.050 -2.481 -1.987 -4.807 0.119
C11 -0.403 1.811 -0.897 -0.003 -0.013 0.105 -1.029 1.259 -5.174 0.278
C12 0.752 1.299 -1.744 -0.059 0.027 -0.035 4.118 0.762 2.988 0.163
C13 2.124 1.593 -1.224 0.032 0.046 0.002 -1.824 -3.132 -4.609 0.106
C14 3.269 1.066 -1.836 0.056 0.051 0.015 -4.118 -0.803 -1.487 0.147
C15 3.033 0.229 -2.960 -0.013 0.027 0.006 0.810 0.179 -0.509 0.004
Cl16 4.454 -0.490 -3.755 0.013 -0.030 -0.005 -0.710 0.344 0.389 0.011
C17 1.772 -0.014 -3.514 -0.013 0.069 -0.048 1.424 -1.890 -1.015 0.050
C18 0.685 0.492 -2.834 0.013 0.034 -0.005 -2.761 -0.273 -1.026 0.020
H19 -1.069 1.032 3.244 0.036 -0.023 -0.017 -1.870 1.712 2.263 0.073
H20 0.478 0.234 3.050 0.044 -0.011 -0.001 -1.134 0.411 -0.492 0.027
H21 0.521 -1.902 1.724 -0.016 0.005 0.066 1.731 -0.188 -0.384 0.027
H22 -0.675 -3.979 0.993 0.051 -0.036 -0.043 -1.772 1.255 0.865 0.086
H23 -4.340 -2.117 1.979 -0.026 0.084 -0.017 0.071 0.054 0.075 -0.001
H24 -3.232 0.000 2.669 -0.019 0.082 0.013 1.658 -1.919 -0.555 0.098
H25 -1.163 0.192 0.103 0.027 0.008 0.002 -0.148 0.069 0.394 0.001
H26 -0.242 2.872 -0.693 -0.018 0.021 0.000 -0.022 -0.328 0.326 0.003
H27 -1.230 1.774 -1.703 0.034 -0.029 -0.039 0.502 0.132 1.668 0.026
H28 2.177 2.096 -0.378 -0.027 -0.082 -0.023 0.375 2.524 3.709 0.151
H29 4.214 1.272 -1.517 0.008 0.044 -0.032 2.352 0.389 0.869 -0.004
H30 1.675 -0.766 -4.410 -0.004 -0.056 -0.072 0.139 1.806 1.894 0.119
H31 -0.337 0.252 -3.201 -0.022 0.008 0.018 0.768 0.066 0.091 0.007

Sum of the work: 2.643 eV. Energy above the relaxed shape: 2.631 eV

CS/C=C\OCc1ccc(Cl)cc1:

atom x y z dx dy dz Fx Fy Fz work
C1 0.517 -3.249 2.694 -0.058 -0.054 -0.094 -0.750 1.916 2.384 0.142
S2 0.746 -3.087 0.977 0.078 -0.091 -0.022 -1.237 2.034 -1.964 0.119
C3 -0.826 -2.032 0.560 0.069 0.229 -0.171 10.846 -17.897 36.131 4.764
C4 -1.221 -1.672 -0.344 -0.036 -0.088 0.037 -14.931 17.040 -31.108 1.056
O5 -0.435 -1.475 -1.401 -0.160 -0.004 -0.013 3.626 -1.356 -3.378 0.265
C6 -0.298 -0.259 -2.101 0.101 0.014 0.037 -4.509 -0.670 -2.539 0.279
C7 -0.092 0.882 -1.141 -0.080 -0.069 0.208 -3.821 2.932 -6.449 0.619
C8 -0.575 2.262 -1.515 -0.045 0.067 0.184 -5.423 -11.071 -7.283 0.919
C9 -0.322 3.330 -0.943 -0.162 -0.013 0.066 0.102 4.151 -0.057 0.037
C10 0.627 3.088 -0.064 -0.104 -0.142 -0.114 2.252 8.723 4.810 1.011
Cl11 1.074 4.837 0.896 -0.115 0.186 -0.032 -0.277 -1.842 -0.998 0.139
C12 1.253 2.101 0.415 0.001 0.102 -0.006 0.652 -6.666 0.755 0.342
C13 0.776 0.861 -0.230 -0.103 0.001 0.052 7.100 -2.584 4.910 0.239
H14 0.404 -2.257 3.308 -0.127 -0.026 0.021 0.400 -1.625 -1.382 0.019
H15 1.340 -3.795 3.123 -0.141 -0.080 0.031 0.498 -0.133 -0.079 0.031
H16 -0.364 -3.822 2.906 -0.077 -0.023 -0.158 -0.562 -0.338 0.096 -0.018
H17 -1.731 -2.496 1.533 -0.072 -0.090 0.054 2.739 1.962 -2.799 0.262
H18 -2.179 -1.021 -0.592 -0.022 0.116 -0.040 0.949 -1.913 1.159 0.145
H19 0.239 -0.402 -3.128 -0.022 0.002 -0.133 0.594 0.204 2.667 0.184
H20 -1.341 -0.186 -2.743 0.083 -0.016 -0.232 1.431 0.682 1.937 0.171
H21 -1.334 2.214 -2.492 -0.101 -0.060 0.027 2.002 0.288 2.538 0.075
H22 -0.610 4.106 -1.565 -0.048 -0.202 -0.289 -0.228 2.561 0.419 0.314
H23 1.921 1.897 1.229 -0.017 -0.038 -0.024 0.237 1.073 0.090 0.023
H24 1.413 -0.165 -0.084 0.143 -0.059 -0.091 -1.687 2.533 0.140 0.202

Sum of the work: 11.341 eV. Energy above the relaxed shape: 11.173 eV